**Calculated isomers of C14H21N5S2 (isolated molecules, 298.15 K, from a machine-learned potential, ±0.3 kcal/mol)**

isomer: enthalpy above the lowest of these (kcal/mol)
- c1nnc2c(n1)NC[C@H](CS[C@]13CCCC[C@H]1NCS3)C2: 0.0
- c1nnc2c(n1)NC[C@H](CS[C@]13CCCC[C@@H]1NCS3)C2: 1.0
- c1nnc2c(n1)NC[C@H](CS[C@@]13CCCC[C@@H]1NCS3)C2: 1.9
- c1nnc2c(n1)NC[C@H](CS[C@@]13CCCC[C@H]1NCS3)C2: 2.4